**Computed proton affinities (gas phase, 298.15 K, ±1.8 kJ/mol)**

CCC(=C=O)CB(O)O

| ion formed | atom | proton affinity (kJ/mol) |
| --- | --- | --- |
| CCC(=C=O)CB(O)[OH2+] | O | 775.5 |
| CCC(=C=[OH+])CB(O)O | O | 752.5 |

CCC(C)=C=O

| ion formed | atom | proton affinity (kJ/mol) |
| --- | --- | --- |
| CCC(C)=C=[OH+] | O | 723.0 |

CCC(O)=C=O

| ion formed | atom | proton affinity (kJ/mol) |
| --- | --- | --- |
| CCC([OH2+])=C=O | O | 732.9 |
| CCC(O)=C=[OH+] | O | 716.9 |

CCCC=C=O

| ion formed | atom | proton affinity (kJ/mol) |
| --- | --- | --- |
| CCCC=C=[OH+] | O | 696.7 |

CN(C)CC(S)=C=O

| ion formed | atom | proton affinity (kJ/mol) |
| --- | --- | --- |
| C[NH+](C)CC(S)=C=O | N | 944.9 |

COC(=O)CC(F)=C=O

| ion formed | atom | proton affinity (kJ/mol) |
| --- | --- | --- |
| COC(=[OH+])CC(F)=C=O | O | 814.6 |
| C[OH+]C(=O)CC(F)=C=O | O | 732.4 |

COC(C)=C=O

| ion formed | atom | proton affinity (kJ/mol) |
| --- | --- | --- |
| C[OH+]C(C)=C=O | O | 768.7 |
| COC(C)=C=[OH+] | O | 735.4 |

COCC(=C=O)CCO

| ion formed | atom | proton affinity (kJ/mol) |
| --- | --- | --- |
| C[OH+]CC(=C=O)CCO | O | 886.7 |

COCC(C)=C=O

| ion formed | atom | proton affinity (kJ/mol) |
| --- | --- | --- |
| C[OH+]CC(C)=C=O | O | 816.6 |
| COCC(C)=C=[OH+] | O | 722.5 |

COCCC=C=O

| ion formed | atom | proton affinity (kJ/mol) |
| --- | --- | --- |
| C[OH+]CCC=C=O | O | 820.4 |

CP(C)CC=C=O

| ion formed | atom | proton affinity (kJ/mol) |
| --- | --- | --- |
| C[PH+](C)CC=C=O | P | 946.8 |
| CP(C)CC=C=[OH+] | O | 702.0 |